Molecules relaxed and distorted, computed positions (Å). Atoms in the order of the SMILES, hydrogens last

CC[C@H](F)COC(C)=O:

1.025 eV higher:
20
positions
C -2.561 -1.594 -1.118
C -1.353 -0.838 -1.434
C -0.688 -0.077 -0.380
F -1.604 0.959 -0.186
C 0.639 0.537 -0.749
O 1.180 1.324 0.317
C 1.813 0.629 1.281
C 2.333 1.545 2.346
O 1.934 -0.570 1.266
H -2.503 -2.176 -0.198
H -3.302 -0.811 -0.975
H -2.908 -2.252 -1.911
H -1.264 -0.435 -2.398
H -0.469 -1.791 -1.607
H -0.607 -0.605 0.572
H 0.504 1.230 -1.575
H 1.344 -0.246 -1.021
H 2.818 0.961 3.119
H 1.510 2.118 2.767
H 3.036 2.250 1.909

Relaxed:
20
positions
C -2.561 -1.594 -1.118
C -1.205 -0.997 -1.463
C -0.688 -0.077 -0.380
F -1.604 0.959 -0.186
C 0.639 0.537 -0.749
O 1.180 1.324 0.317
C 1.813 0.629 1.281
C 2.333 1.545 2.346
O 1.934 -0.570 1.266
H -2.503 -2.176 -0.198
H -3.302 -0.811 -0.975
H -2.908 -2.252 -1.911
H -1.264 -0.435 -2.398
H -0.469 -1.791 -1.607
H -0.607 -0.605 0.572
H 0.504 1.230 -1.575
H 1.344 -0.246 -1.021
H 2.818 0.961 3.119
H 1.510 2.118 2.767
H 3.036 2.250 1.909

Nc1ccc(/C=C/P)cc1:

Relaxed:
20
positions
N 3.514 -0.110 1.585
C 2.271 -0.058 0.954
C 2.160 0.338 -0.378
C 0.926 0.327 -1.012
C -0.237 -0.071 -0.347
C -1.516 -0.036 -1.061
C -2.736 -0.196 -0.527
P -4.278 -0.302 -1.471
C -0.110 -0.479 0.985
C 1.116 -0.473 1.626
H 3.473 -0.032 2.587
H 4.202 0.514 1.196
H 3.044 0.648 -0.920
H 0.860 0.641 -2.045
H -1.439 0.151 -2.128
H -2.837 -0.372 0.539
H -4.845 0.933 -1.077
H -3.774 0.200 -2.691
H -0.980 -0.818 1.531
H 1.189 -0.804 2.654

1.595 eV higher:
20
positions
N 3.582 -0.096 1.575
C 2.259 -0.035 0.883
C 2.168 0.281 -0.363
C 0.960 0.289 -1.055
C -0.276 -0.052 -0.310
C -1.454 -0.058 -1.107
C -2.757 -0.184 -0.530
P -4.292 -0.275 -1.384
C -0.120 -0.463 0.947
C 1.074 -0.537 1.539
H 3.479 0.001 2.536
H 4.193 0.504 1.210
H 3.149 0.564 -0.925
H 0.875 0.596 -2.065
H -1.430 0.128 -2.172
H -2.860 -0.412 0.476
H -4.858 0.885 -1.045
H -3.864 0.201 -2.714
H -0.978 -0.820 1.537
H 1.189 -0.801 2.581

C/C=[O+]/[O-]:

Relaxed:
8
positions
C -0.868 -0.027 0.516
C 0.498 -0.083 -0.047
O 0.687 0.361 -1.214
O 1.948 0.289 -1.719
H -0.866 0.538 1.448
H -1.548 0.440 -0.190
H -1.217 -1.033 0.745
H 1.366 -0.486 0.461

0.939 eV higher:
8
positions
C -0.868 -0.027 0.516
C 0.498 -0.083 -0.047
O 0.687 0.361 -1.214
O 2.327 0.267 -1.871
H -0.866 0.538 1.448
H -1.548 0.440 -0.190
H -1.217 -1.033 0.745
H 1.366 -0.486 0.461